# Calculated geometry of CCOC(=O)[C@H]1C[C@](NCO)(C(C)(C)C)CC[C@@H]1Cl, C14H26ClNO3 (gas phase, Å, at the energy minimum)

45
CCOC(=O)[C@H]1C[C@](NCO)(C(C)(C)C)CC[C@@H]1Cl
C -1.363 1.012 -3.961
C -2.662 0.959 -3.193
O -2.421 1.168 -1.788
C -2.183 0.069 -1.055
O -2.206 -1.050 -1.503
C -2.004 0.380 0.422
C -0.924 -0.492 1.070
C 0.523 -0.051 0.784
N 0.756 -0.173 -0.667
C 0.719 -1.404 -1.380
O 2.008 -2.038 -1.414
C 1.532 -0.846 1.704
C 1.433 -0.403 3.173
C 1.263 -2.355 1.677
C 2.977 -0.606 1.257
C 0.648 1.457 1.070
C -0.394 2.309 0.359
C -1.801 1.865 0.700
Cl -2.137 2.168 2.451
H -0.858 1.962 -3.794
H -1.559 0.907 -5.027
H -0.704 0.205 -3.649
H -3.327 1.769 -3.479
H -3.166 0.005 -3.325
H -2.962 0.085 0.860
H -1.085 -1.518 0.746
H -1.090 -0.473 2.146
H 1.547 0.381 -0.961
H 0.416 -1.208 -2.411
H -0.023 -2.062 -0.935
H 1.986 -2.706 -2.103
H 1.862 0.585 3.333
H 0.409 -0.394 3.546
H 1.999 -1.104 3.788
H 2.029 -2.858 2.270
H 1.314 -2.765 0.673
H 0.298 -2.601 2.120
H 3.653 -1.100 1.957
H 3.230 0.455 1.262
H 3.164 -1.010 0.266
H 0.550 1.628 2.139
H 1.645 1.798 0.785
H -0.286 2.228 -0.723
H -0.266 3.357 0.632
H -2.540 2.461 0.177

Rotational constants (GHz): 0.407, 0.318, 0.215